## Reaction energies, computed (gas phase, 298.15 K, machine-learned potential, ±4 kJ/mol)

reaction	type	heat of reaction (kJ/mol)	ΔG (kJ/mol)	log10 K
COC(=O)c1cccc(S(=O)(=O)NCO)c1 + ClCl -> O=C(OCCl)c1cccc(S(=O)(=O)NCO)c1 + Cl	chlorination of a saturated carbon	-109.6	-107.3	18.8
COC(=O)c1cccc(S(=O)(=O)NCO)c1 -> COC(=O)c1cccc(S(=O)(=O)NC=O)c1 + [H][H]	loss of hydrogen from the alcohol	47.6	9.5	-1.7
COC(=O)c1cccc(S(=O)(=O)NCO)c1 + O[N+](=O)[O-] -> COC(=O)c1cc(S(=O)(=O)NCO)ccc1[N+](=O)[O-] + O	nitration of the aromatic ring with nitric acid	-90.1	-84.5	14.8
COC(=O)c1cccc(S(=O)(=O)NCO)c1 + O[N+](=O)[O-] -> COC(=O)c1ccc([N+](=O)[O-])c(S(=O)(=O)NCO)c1 + O	nitration of the aromatic ring with nitric acid	-91.4	-85.6	15.0